# Effects of one substituent (computed, gas phase, 298.15 K, machine-learned potential, ±0.02 eV)

## Bond dissociation enthalpy

substituent  molecule                 product                           bond dissociation enthalpy (eV)
acetamido    CC(=O)NCS(=O)(=O)NCC=O   CC(=O)NCS(=O)(=O)N[CH]C=O + [H]   3.611
ethyl        CCCS(=O)(=O)NCC=O        CCCS(=O)(=O)N[CH]C=O + [H]        3.483
vinyl        C=CCS(=O)(=O)NCC=O       C=CCS(=O)(=O)N[CH]C=O + [H]       3.499
tert-butyl   CC(C)(C)CS(=O)(=O)NCC=O  CC(C)(C)CS(=O)(=O)N[CH]C=O + [H]  3.476
acetyl       CC(=O)CS(=O)(=O)NCC=O    CC(=O)CS(=O)(=O)N[CH]C=O + [H]    3.575

substituent    molecule                       product                                bond dissociation enthalpy (eV)
aminomethyl    CC(=O)Oc1cccc2ccc(CN)cc12      CC(=O)Oc1[c]ccc2ccc(CN)cc12 + [H]      4.977
cyano          CC(=O)Oc1cccc2ccc(C#N)cc12     CC(=O)Oc1[c]ccc2ccc(C#N)cc12 + [H]     4.926
dimethylamino  CC(=O)Oc1cccc2ccc(N(C)C)cc12   CC(=O)Oc1[c]ccc2ccc(N(C)C)cc12 + [H]   4.971
methyl         CC(=O)Oc1cccc2ccc(C)cc12       CC(=O)Oc1[c]ccc2ccc(C)cc12 + [H]       4.976
acetyl         CC(=O)Oc1cccc2ccc(C(C)=O)cc12  CC(=O)Oc1[c]ccc2ccc(C(C)=O)cc12 + [H]  4.934

## Proton affinity

substituent  molecule               product                     proton affinity (eV)
carbamoyl    NC(=O)PCc1cccs1        NC(=O)[PH2+]Cc1cccs1        8.986
ethyl        CCPCc1cccs1            CC[PH2+]Cc1cccs1            9.594
nitro        O=[N+]([O-])PCc1cccs1  O=[N+]([O-])[PH2+]Cc1cccs1  8.061
H            PCc1cccs1              [PH3+]Cc1cccs1              8.957
chloro       ClPCc1cccs1            Cl[PH2+]Cc1cccs1            8.835